**Reaction enthalpies from bond strengths, computed (isolated molecules, 298.15 K, bond dissociation enthalpies in kJ/mol, ±1.9 kJ/mol)**

COc1conn1 + methane (C) → CCOc1conn1 + hydrogen ([H][H]): ΔH 38.8 kJ/mol
  broken: C-H in COc1conn1 414.6, C-H in methane (C) 438.0
  formed: C-C in CCOc1conn1 378.4, H-H in hydrogen ([H][H]) 435.4